**Geometry, computed (isolated molecules, Å, at the energy minimum)**

12
C4H8
C -0.545 -0.202 -0.317
H 0.132 -0.789 2.162
H -1.858 0.662 -1.776
H -0.143 0.791 -2.175
H -0.988 -0.750 -2.341
H 1.851 -0.674 1.776
C 0.551 0.212 0.317
H 1.249 0.853 -0.213
H 0.992 0.741 2.351
H -1.241 -0.842 0.217
C -0.898 0.147 -1.728
C 0.897 -0.148 1.727
SMILES: C/C=C/C

24
C8H14OS
H -1.075 0.704 3.409
C -0.645 -0.766 -2.558
S -1.765 0.008 -1.371
H -1.678 1.386 1.119
O 1.354 0.088 1.173
C 0.757 0.728 2.288
C -0.788 -0.288 0.122
H -0.691 -1.368 0.265
H 0.700 1.808 2.102
C 0.751 -0.163 -2.509
H -2.475 -0.145 1.459
H -0.607 -1.839 -2.359
H 1.372 -0.639 -3.271
H 1.516 -1.403 -0.917
H -1.104 -0.623 -3.535
H -0.545 -0.877 2.835
H 0.687 0.899 -2.757
C 1.406 -0.339 -1.144
C -1.501 0.325 1.320
C 0.614 0.298 -0.020
H 2.407 0.092 -1.144
C -0.631 0.177 2.563
H 0.512 1.379 -0.199
H 1.428 0.559 3.127
SMILES: C1CO[C@H]2CCCS[C@@H]2C1

26
C9H13F3O
C 2.013 0.280 -1.087
C -0.974 -1.714 0.268
F -2.316 2.287 0.790
C -1.627 1.175 1.069
H 0.723 1.408 -2.383
H 0.515 -0.458 1.193
H 0.121 -2.990 1.583
C 1.032 -0.861 -0.862
F -2.524 0.222 1.359
H 1.561 -1.779 -0.595
C 1.262 1.555 -1.443
C -0.712 0.783 -0.070
H 0.486 -1.064 -1.786
H -1.583 -3.462 1.337
H -0.274 2.823 -0.601
F -0.945 1.411 2.203
H 2.604 0.447 -0.182
C 0.001 -0.541 0.231
H 0.830 2.134 0.577
H 2.711 0.013 -1.881
H -1.154 -2.064 2.358
H 1.957 2.380 -1.599
O -1.728 -1.910 -0.658
C 0.277 1.920 -0.341
H -1.356 0.630 -0.939
C -0.901 -2.626 1.459
SMILES: CC(=O)[C@H]1CCCC[C@@H]1C(F)(F)F

16
C5H6N2O3
H 1.946 0.866 2.877
C 0.554 -0.319 1.746
C -0.762 -0.078 -1.552
O -0.951 -1.392 0.160
H 2.286 0.823 1.143
O -1.693 -0.062 -3.613
H -0.235 -0.286 2.498
C 1.495 0.866 1.887
H 1.085 -1.260 1.899
C -1.381 -1.193 -1.111
H -2.080 -1.885 -1.536
C -0.085 -0.364 0.407
H 0.961 1.803 1.747
N -0.918 0.513 -2.856
O -0.282 1.518 -3.110
N 0.061 0.448 -0.587
SMILES: CCc1nc([N+](=O)[O-])co1